## Enthalpies of homolysis of N#CCN=CCCc1ccccc1 (calculated, gas phase, 298.15 K, ±0.02 eV)

bond	radicals formed	enthalpy of homolysis (eV)
C-C	[C]#N + [CH2]N=CCCc1ccccc1	4.604
C-N	[CH2]C#N + [N]=CCCc1ccccc1	2.833
C-C	[CH]=NCC#N + [CH2]Cc1ccccc1	4.018
C-C	[CH2]C=NCC#N + benzyl radical ([CH2]c1ccccc1)	2.917
C-C	[CH2]CC=NCC#N + phenyl radical ([c]1ccccc1)	4.488
C-H	N#C[CH]N=CCCc1ccccc1 + hydrogen atom ([H])	3.609
C-H	N#CCN=[C]CCc1ccccc1 + hydrogen atom ([H])	4.220
C-H	N#CCN=C[CH]Cc1ccccc1 + hydrogen atom ([H])	3.832
C-H	N#CCN=CC[CH]c1ccccc1 + hydrogen atom ([H])	3.838
C-H	N#CCN=CCCc1[c]cccc1 + hydrogen atom ([H])	4.872
C-H	N#CCN=CCCc1c[c]ccc1 + hydrogen atom ([H])	4.879
C-H	N#CCN=CCCc1cc[c]cc1 + hydrogen atom ([H])	4.896